**Enthalpies of isomers (calculated, isolated molecules, 298.15 K, machine-learned potential, ±0.3 kcal/mol)**

C13H25NO2S:

isomer,ΔH relative to the lowest isomer listed (kcal/mol)
CS[C@]1(CN)CCO[C@H]2[C@@H](C)CC[C@](C)(O)[C@H]21,0.0
CS[C@]1(CN)CCO[C@H]2[C@@H](C)CC[C@@](C)(O)[C@H]21,1.6
CS[C@]1(CN)CCO[C@H]2[C@@H](C)CC[C@](C)(O)[C@@H]21,1.9
CS[C@]1(CN)CCO[C@H]2[C@@H]1[C@@](C)(O)CC[C@H]2C,4.8

C9H19NO2:

isomer,ΔH relative to the lowest isomer listed (kcal/mol)
C[C@]1(CO)CC[C@H](CCO)NC1,0.0
CO[C@H]1CC[C@@H](CO)C[C@H]1CN,7.6
OCC[C@H]1C[C@@H](CO)CCCN1,7.7
CCO[C@H]1N[C@H](C)OCC[C@@H]1C,7.8
CO[C@H]1COCC[C@H](N(C)C)C1,32.8

C13H13F3O:

isomer,ΔH relative to the lowest isomer listed (kcal/mol)
C=C(/C=C/CCO)c1ccc(C(F)(F)F)cc1,0.0
C=C(/C=C\CCO)c1ccc(C(F)(F)F)cc1,0.8